Conformers (calculated, gas phase, atoms numbered as in the SMILES, hydrogens last, ±0.4 kJ/mol):

CN(C)[C@@H]1C[C@@H](N)CO1

conformer: shape, relative energy (kJ/mol)
- 1: C1-N2-C4-C5 67°; C5-C6-N7-H20 178°, 0.0
- 2: C1-N2-C4-C5 -176°; C5-C6-N7-H20 -178°, 0.6
- 3: C1-N2-C4-C5 174°; C5-C6-N7-H20 64°, 1.8
- 4: C1-N2-C4-C5 65°; C5-C6-N7-H20 -68°, 1.9
- 5: C1-N2-C4-C5 168°; C5-C6-N7-H20 -67°, 6.4

CN(C)[C@@H]1C[C@H](N)CO1

- 1: C1-N2-C4-C5 170°; C5-C6-N7-H20 -174°; hydrogen bond N7-H···N2 2.29 Å, 0.0
- 2: C1-N2-C4-C5 62°; C5-C6-N7-H20 -65°, 0.1
- 3: C1-N2-C4-C5 67°; C5-C6-N7-H20 180°, 2.3
- 4: C1-N2-C4-C5 65°; C5-C6-N7-H20 66°, 4.2
- 5: C1-N2-C4-C5 -66°; C5-C6-N7-H20 -62°, 4.5

CN(C)[C@@H]1C[C@@H](O)CO1

- 1: C1-N2-C4-C5 -169°; C5-C6-O7-H20 68°, 0.0
- 2: C1-N2-C4-C5 -66°; C5-C6-O7-H20 66°, 1.3
- 3: C1-N2-C4-C5 65°; C5-C6-O7-H20 167°, 3.5
- 4: C1-N2-C4-C5 -175°; C5-C6-O7-H20 -171°, 5.4
- 5: C1-N2-C4-C5 -176°; C5-C6-O7-H20 55°, 6.1

CN(C)[C@@H]1C[C@H](c2ccccc2)CO1

- 1: C1-N2-C4-C5 -169°; C5-C6-C7-C8 123°, 0.0
- 2: C1-N2-C4-C5 -68°; C5-C6-C7-C8 128°, 2.4
- 3: C1-N2-C4-C5 67°; C5-C6-C7-C8 8°, 3.6
- 4: C1-N2-C4-C5 -67°; C5-C6-C7-C8 139°, 7.2
- 5: C1-N2-C4-C5 -72°; C5-C6-C7-C8 -86°, 12.4

CN(C)[C@@H]1CCOC1

- 1: C1-N2-C4-C5 -63°, 0.0
- 2: C1-N2-C4-C5 58°, 1.6

CN(C)[C@@H]1CO[C@H](C(N)=O)C1

- 1: C1-N2-C4-C5 -63°; O6-C7-C8-N9 -8°; C7-C8-N9-H22 177°, 0.0
- 2: C1-N2-C4-C5 -62°; O6-C7-C8-N9 -4°; C7-C8-N9-H22 8°, 0.0
- 3: C1-N2-C4-C5 73°; O6-C7-C8-N9 -9°; C7-C8-N9-H22 10°, 8.0
- 4: C1-N2-C4-C5 56°; O6-C7-C8-N9 -3°; C7-C8-N9-H22 175°, 11.7
- 5: C1-N2-C4-C5 57°; O6-C7-C8-N9 -9°; C7-C8-N9-H22 11°, 11.7